Computed conformers of NCC[C@@H](O)C1CCC1 (gas phase, atoms numbered as in the SMILES, hydrogens last, from a machine-learned potential, ±0.4 kJ/mol)

conformer  shape                                                                                                                       ΔE (kJ/mol)
1          H10-N1-C2-C3 172°; N1-C2-C3-C4 -65°; C2-C3-C4-O5 65°; C3-C4-O5-H17 -40°; C3-C4-C6-C7 -172°; hydrogen bond O5-H···N1 1.94 Å  0.00
2          H10-N1-C2-C3 171°; N1-C2-C3-C4 -65°; C2-C3-C4-O5 66°; C3-C4-O5-H17 -41°; C3-C4-C6-C7 174°; hydrogen bond O5-H···N1 1.95 Å   3.32
3          H10-N1-C2-C3 172°; N1-C2-C3-C4 -65°; C2-C3-C4-O5 68°; C3-C4-O5-H17 -42°; C3-C4-C6-C7 -49°; hydrogen bond O5-H···N1 1.96 Å   6.87
4          H10-N1-C2-C3 72°; N1-C2-C3-C4 67°; C2-C3-C4-O5 66°; C3-C4-O5-H17 -176°; C3-C4-C6-C7 71°                                     12.74
5          H10-N1-C2-C3 175°; N1-C2-C3-C4 178°; C2-C3-C4-O5 60°; C3-C4-O5-H17 176°; C3-C4-C6-C7 69°                                    14.77